Bond dissociation enthalpies (computed, isolated molecules, 298.15 K, machine-learned potential, ±0.02 eV)

N#Cc1ccnc(Cc2ccccc2)n1:

bond,radicals formed,bond dissociation enthalpy (eV)
C-C,[C]#N + [c]1ccnc(Cc2ccccc2)n1,5.358
C-C,N#Cc1ccn[c]n1 + benzyl radical ([CH2]c1ccccc1),3.968
C-C,[CH2]c1nccc(C#N)n1 + phenyl radical ([c]1ccccc1),4.051
C-H,N#Cc1[c]cnc(Cc2ccccc2)n1 + hydrogen atom ([H]),5.032
C-H,N#Cc1c[c]nc(Cc2ccccc2)n1 + hydrogen atom ([H]),4.649
C-H,N#Cc1ccnc([CH]c2ccccc2)n1 + hydrogen atom ([H]),3.566
C-H,N#Cc1ccnc(Cc2[c]cccc2)n1 + hydrogen atom ([H]),4.902
C-H,N#Cc1ccnc(Cc2c[c]ccc2)n1 + hydrogen atom ([H]),4.884
C-H,N#Cc1ccnc(Cc2cc[c]cc2)n1 + hydrogen atom ([H]),4.898

N#Cc1ccnc(Cl)n1:

bond,radicals formed,bond dissociation enthalpy (eV)
C-C,[C]#N + Clc1n[c]ccn1,5.333
C-Cl,N#Cc1ccn[c]n1 + chlorine atom ([Cl]),4.042
C-H,N#Cc1[c]cnc(Cl)n1 + hydrogen atom ([H]),5.071
C-H,N#Cc1c[c]nc(Cl)n1 + hydrogen atom ([H]),4.701